Computed geometry (isolated molecules, Å, at the energy minimum):

20
C6H6N4O4
H 0.016 2.345 1.180
N 0.359 -0.299 0.676
C -1.212 0.296 -3.177
N -0.094 0.444 -3.830
C 0.200 0.333 -1.681
H -0.824 -1.971 2.127
O 1.923 1.114 -0.282
C 0.420 1.786 2.022
O 0.592 -2.102 -0.679
C 0.120 -1.675 0.355
H 1.495 1.943 2.037
H -0.690 -3.356 1.050
O -0.360 -0.302 2.840
H -0.022 2.134 2.948
C 0.954 0.420 -0.401
C 0.111 0.321 1.912
H -2.155 0.238 -3.691
O 0.868 0.481 -2.818
N -0.619 -2.371 1.225
N -1.083 0.221 -1.813
SMILES: CC(=O)N(C(N)=O)C(=O)c1ncno1

20
C7H7BrN2O3
C 1.572 1.561 -0.427
N 0.875 -2.555 -1.615
C -0.594 0.072 0.348
Br -1.227 0.839 4.136
C -2.246 1.129 1.403
O 2.302 -0.349 -1.641
O -0.308 0.039 1.686
C -1.758 0.721 0.121
O -0.947 -2.442 -0.267
H -2.218 0.871 -0.839
H -3.147 1.668 1.632
H 0.731 2.157 -0.777
H 1.700 -2.076 -1.938
H 0.712 -3.531 -1.773
C 0.027 -1.940 -0.776
C -1.326 0.687 2.295
C 1.458 0.145 -0.920
H 1.568 1.593 0.661
H 2.501 1.968 -0.809
N 0.325 -0.556 -0.498
SMILES: CC(=O)N(C(N)=O)c1ccc(Br)o1

43
C13H20ClN5O2S2
H 3.394 -3.011 -1.417
C 0.058 1.425 -0.524
H 3.315 -1.246 -3.077
H -1.005 3.289 -0.852
N 1.738 -1.836 -1.877
N -1.765 2.991 1.412
Cl -2.779 -1.809 0.454
H 1.834 -0.294 -3.271
O 1.110 0.863 -0.794
H 1.882 -0.142 2.526
C -0.451 2.534 -1.401
C 0.047 0.039 1.441
H 1.900 -3.511 -0.630
H -2.363 0.978 1.729
S -0.572 0.970 3.910
C 0.374 -1.759 -1.744
H -1.085 2.107 -2.176
H 1.672 1.850 3.828
C -1.941 1.618 0.964
C 0.895 1.682 3.088
H -1.764 -0.626 2.546
H 1.944 -1.914 -3.993
C 1.326 0.662 2.050
S -3.216 1.673 -0.358
H -2.675 3.429 1.480
C 0.483 -1.238 0.673
N -0.234 -1.663 -0.484
H -1.379 2.965 2.349
H 1.953 1.098 1.279
H 0.637 2.635 2.630
C -1.739 -1.589 -2.102
O 1.430 -1.875 1.043
H -3.791 0.515 -0.027
C 2.230 -1.296 -3.136
H -0.221 -1.272 3.093
C 2.322 -3.135 -1.555
H 2.148 -3.858 -2.361
H -2.656 -1.604 -2.664
C -0.719 -0.386 2.703
C -1.594 -1.563 -0.755
N -0.504 -1.688 -2.710
N -0.662 1.015 0.584
H 0.422 2.977 -1.872
SMILES: CC(=O)N([C@@H](N)S)[C@@]1(C(=O)n2c(Cl)cnc2N(C)C)CCSC1

40
C14H20ClNO3S
H 0.838 -0.876 3.242
H 0.109 1.966 -0.900
C -3.319 -1.698 -0.652
O -0.320 -1.965 -1.956
C -0.035 -0.050 -3.345
H -2.783 -2.642 -0.657
C -0.044 -0.066 1.449
C -0.938 -0.599 0.281
H -0.785 -1.505 2.905
C 1.949 1.503 1.093
C 0.160 -1.212 2.457
H -4.372 -1.847 -0.421
H -0.829 1.985 1.587
C 3.206 1.787 0.565
H 0.711 0.726 -3.185
H -1.605 1.858 -0.419
H -3.204 -1.177 -1.597
H -0.914 0.415 -3.790
S -2.711 -0.683 0.661
O -2.886 -1.397 1.893
C 3.250 -0.393 -0.463
O -3.295 0.623 0.516
H -0.682 -1.645 0.110
H -1.172 1.775 -2.111
Cl 5.404 1.185 -0.884
H 1.463 2.261 1.688
C -0.385 -0.748 -2.056
C -0.666 1.108 2.209
H 0.606 -2.083 1.977
H 3.681 2.739 0.755
C 2.001 -0.662 0.078
H 0.352 -0.800 -4.026
H 3.758 -1.126 -1.071
C -0.853 1.498 -1.112
H 1.549 -1.622 -0.136
H -0.010 1.389 3.033
C 1.323 0.280 0.860
N -0.778 0.045 -1.005
C 3.846 0.837 -0.213
H -1.621 0.815 2.638
SMILES: CC(=O)N(C)[C@@H](C(C)(C)c1ccc(Cl)cc1)S(C)(=O)=O

37
C12H19N3O3
N 2.592 0.631 -2.937
C -2.960 0.762 1.020
C 2.054 -1.380 -0.185
H -1.308 -1.169 2.765
C 0.137 -1.053 1.170
C -0.755 1.842 1.371
C -1.852 -1.285 -0.235
H 0.757 -0.279 1.619
O 0.460 1.880 1.241
H 2.935 -1.990 0.021
H 3.931 -0.658 -2.087
N -1.506 0.787 0.925
H 3.408 2.051 -3.827
H -2.198 3.457 1.394
H 0.111 -2.202 2.969
H -0.719 3.704 2.338
H -3.304 1.603 1.606
N -2.624 -2.066 -0.598
C 0.395 -0.848 -2.029
H -3.295 -0.154 1.504
C -0.170 0.227 -1.101
O 3.758 1.299 -3.345
H -0.957 0.773 -1.626
H -1.145 -2.657 1.813
C -0.829 -0.312 0.195
H -3.418 0.814 0.033
H 1.968 -2.293 -2.112
H -2.002 2.646 2.949
C -1.476 2.982 2.056
C 1.818 -1.293 -1.696
C 2.886 -0.411 -2.270
H 2.235 -0.380 0.220
H -0.254 -1.723 -2.016
C -0.604 -1.818 2.245
O 0.956 -1.977 0.483
H 0.385 -0.462 -3.047
H 0.590 0.952 -0.826
SMILES: CC(=O)N(C)[C@@]1(C#N)CC[C@@H](/C=N/O)CO[C@@H]1C

37
C12H19N3O3
H -1.935 -1.493 -1.339
H 0.013 -1.524 -0.319
C 0.465 -1.194 0.611
H -1.733 -2.707 0.753
H -2.182 -2.043 2.326
C -0.683 1.082 0.179
H 3.223 1.510 0.890
H 3.214 2.176 -0.744
C -2.503 -0.675 0.690
O -4.487 0.352 -0.787
C 2.588 1.851 0.076
H -1.710 0.790 2.063
C -1.714 -1.804 1.373
O 0.780 -0.406 -2.064
C 1.002 0.772 1.918
H -5.140 0.583 -1.450
H -0.862 0.890 -0.878
C 1.784 -1.904 0.828
H 2.012 2.708 0.427
C 0.623 0.353 0.551
H -0.492 2.152 0.288
H 2.251 -1.561 1.751
H 1.599 -2.972 0.916
C 2.700 0.873 -2.625
O -0.380 -1.481 1.711
H 2.463 -1.734 -0.004
N 1.278 1.130 2.982
C -2.655 -0.896 -0.790
N 1.699 0.786 -0.371
C 1.642 0.368 -1.671
H 2.586 1.941 -2.811
N -3.588 -0.437 -1.530
H -2.692 1.450 0.760
H -3.513 -0.690 1.103
H 3.707 0.699 -2.249
H 2.563 0.337 -3.558
C -1.921 0.717 0.994
SMILES: CC(=O)N(C)[C@@]1(C#N)CC[C@@H](/C=N\O)CO[C@@H]1C